Proton affinities of C[Si](C)(C)C=NC(=O)CC#N, calculated (gas phase, 298.15 K, machine-learned potential, ±2 kJ/mol):

ion formed                   atom  proton affinity (kJ/mol)
C[Si](C)(C)C=[NH+]C(=O)CC#N  N     897
C[Si](C)(C)C=NC(=[OH+])CC#N  O     867
C[Si](C)(C)C=NC(=O)CC#[NH+]  N     799